Computed vibrations (gas phase, harmonic)

**C=C/C=C\CO[C@H](C=C)C=O, C9H12O2**

Vibrational wavenumbers, cm⁻¹: 18, 36, 68, 91, 111, 128, 135, 187, 268, 285, 328, 377, 395, 413, 519, 607, 630, 638, 699, 798, 900, 923, 933, 957, 982, 992, 1012, 1018, 1027, 1044, 1064, 1088, 1111, 1181, 1193, 1260, 1274, 1286, 1319, 1326, 1346, 1382, 1395, 1429, 1448, 1482, 1513, 1645, 1689, 1708, 1784, 2929, 2986, 3006, 3043, 3148, 3153, 3161, 3176, 3178, 3180, 3246, 3260
Zero-point energy: 5.140 eV
Entropy at 298.15 K (vibrations below 60 cm^-1 counted as 60): 466.6 J/(mol K)
Rotational constants (GHz): 1.928, 0.481, 0.405

**C=C/C=C/CO[C@H](C=C)CC, C10H16O**

Vibrational wavenumbers, cm⁻¹: 19, 66, 77, 84, 105, 135, 159, 186, 214, 246, 268, 291, 324, 384, 450, 476, 522, 635, 636, 700, 790, 826, 893, 918, 926, 947, 969, 977, 986, 1016, 1023, 1036, 1041, 1065, 1122, 1160, 1164, 1194, 1207, 1269, 1279, 1293, 1314, 1316, 1317, 1328, 1357, 1394, 1414, 1434, 1457, 1464, 1486, 1504, 1512, 1517, 1655, 1692, 1715, 2963, 2972, 3002, 3040, 3041, 3085, 3113, 3134, 3139, 3145, 3147, 3153, 3153, 3179, 3234, 3243
Zero-point energy: 6.428 eV
Entropy at 298.15 K (vibrations below 60 cm^-1 counted as 60): 478.6 J/(mol K)
Rotational constants (GHz): 1.677, 0.488, 0.409

**C=C/C=C\CO[C@H](C=C)CC(=O)O, C10H14O3**

Vibrational wavenumbers, cm⁻¹: 8, 32, 36, 60, 69, 92, 115, 155, 166, 235, 268, 295, 338, 357, 412, 424, 474, 534, 559, 621, 641, 668, 677, 711, 804, 885, 905, 922, 928, 942, 953, 987, 1004, 1021, 1028, 1060, 1073, 1106, 1133, 1142, 1189, 1198, 1247, 1260, 1287, 1289, 1315, 1327, 1342, 1361, 1391, 1420, 1437, 1461, 1467, 1482, 1523, 1644, 1693, 1707, 1818, 2998, 3027, 3059, 3062, 3122, 3141, 3146, 3148, 3155, 3175, 3181, 3236, 3244, 3767
Zero-point energy: 6.085 eV
Entropy at 298.15 K (vibrations below 60 cm^-1 counted as 60): 511.8 J/(mol K)
Rotational constants (GHz): 0.890, 0.438, 0.324

**C=C/C=C\CO[C@H](C=C)OC, C9H14O2**

Vibrational wavenumbers, cm⁻¹: 16, 19, 78, 91, 118, 142, 175, 201, 226, 240, 265, 333, 388, 412, 467, 568, 593, 620, 660, 750, 804, 920, 928, 943, 964, 972, 986, 995, 1018, 1028, 1037, 1064, 1101, 1120, 1171, 1188, 1192, 1236, 1257, 1285, 1316, 1326, 1377, 1388, 1395, 1418, 1451, 1481, 1482, 1498, 1518, 1528, 1644, 1697, 1706, 3010, 3016, 3016, 3087, 3093, 3146, 3147, 3148, 3157, 3172, 3174, 3179, 3244, 3255
Zero-point energy: 5.805 eV
Entropy at 298.15 K (vibrations below 60 cm^-1 counted as 60): 468.6 J/(mol K)
Rotational constants (GHz): 1.867, 0.523, 0.471

**C=C/C=C/CO[C@H](C=C)SC, C9H14OS**

Vibrational wavenumbers, cm⁻¹: 18, 38, 67, 87, 115, 130, 155, 162, 200, 230, 243, 267, 360, 421, 442, 457, 529, 576, 621, 675, 728, 785, 853, 925, 930, 946, 948, 979, 980, 980, 995, 1016, 1028, 1035, 1080, 1115, 1149, 1206, 1269, 1273, 1307, 1319, 1326, 1331, 1352, 1367, 1398, 1446, 1459, 1471, 1492, 1500, 1651, 1688, 1708, 3020, 3038, 3052, 3103, 3137, 3146, 3148, 3150, 3152, 3158, 3160, 3179, 3245, 3256
Zero-point energy: 5.689 eV
Entropy at 298.15 K (vibrations below 60 cm^-1 counted as 60): 485.4 J/(mol K)
Rotational constants (GHz): 1.555, 0.455, 0.416

**C=C/C=C\CO[C@H](C=C)c1ccc(OC)cc1, C15H18O2**

Vibrational wavenumbers, cm⁻¹: 7, 20, 26, 56, 76, 90, 101, 120, 155, 177, 207, 222, 245, 267, 277, 329, 370, 388, 397, 422, 442, 468, 504, 548, 611, 621, 645, 654, 698, 745, 789, 807, 825, 846, 860, 920, 928, 939, 946, 962, 985, 986, 1002, 1010, 1027, 1029, 1037, 1063, 1082, 1120, 1129, 1180, 1183, 1191, 1194, 1213, 1233, 1258, 1276, 1288, 1300, 1312, 1322, 1331, 1337, 1368, 1387, 1422, 1453, 1464, 1479, 1482, 1506, 1518, 1521, 1551, 1631, 1644, 1662, 1696, 1706, 2978, 2985, 3020, 3067, 3088, 3144, 3146, 3148, 3158, 3166, 3170, 3174, 3178, 3184, 3205, 3219, 3238, 3243
Zero-point energy: 7.985 eV
Entropy at 298.15 K (vibrations below 60 cm^-1 counted as 60): 564.9 J/(mol K)
Rotational constants (GHz): 0.477, 0.307, 0.202